Torsional energies of CC(C)(C)C1=CC(=O)C=CC1=O, computed (gas phase, the rest relaxed at each angle, atoms numbered as in the SMILES, hydrogens last, ±0.004 eV):

C1-C2-C5-C6 angle (degrees): energy (eV)
0: 0.000
30: 0.100
60: 0.204
90: 0.096
120: 0.000
150: 0.101
180: 0.204
210: 0.101
240: 0.000
270: 0.096
300: 0.204
330: 0.100